Conformers of O=Cc1ccc(B(O)O)cc1 (calculated, isolated molecules, atoms numbered as in the SMILES, hydrogens last, machine-learned potential, ±0.1 kcal/mol)

| conformer | shape | relative energy (kcal/mol) |
| --- | --- | --- |
| 1 | O1-C2-C3-C4 0°; C5-C6-B7-O8 -179°; C6-B7-O8-H15 180°; C6-B7-O9-H16 0° | 0.00 |
| 2 | O1-C2-C3-C4 0°; C5-C6-B7-O8 -179°; C6-B7-O8-H15 180°; C6-B7-O9-H16 180° | 1.71 |
| 3 | O1-C2-C3-C4 1°; C5-C6-B7-O8 -179°; C6-B7-O8-H15 0°; C6-B7-O9-H16 0° | 3.48 |